Enthalpies of isomers, calculated (isolated molecules, 298.15 K)

**C11H20BNO5SSi (±1.3 kJ/mol)**

{"isomer": "CC(=O)N[C@@H]1S[C@@]2([Si](C)(C)C)O[C@H]2[C@H]1C(=O)CB(O)O", "enthalpy_above_the_lowest_of_these_kj_per_mol": 0.0}
{"isomer": "CC(=O)N[C@@H]1S[C@]2([Si](C)(C)C)O[C@@H]2[C@H]1C(=O)CB(O)O", "enthalpy_above_the_lowest_of_these_kj_per_mol": 9.5}
{"isomer": "CC(=O)N[C@@H]1S[C@@]2([Si](C)(C)C)O[C@H]2[C@@H]1C(=O)CB(O)O", "enthalpy_above_the_lowest_of_these_kj_per_mol": 16.4}

**C11H12FNO2 (±3 kJ/mol)**

{"isomer": "CC(=O)NCC(=O)Cc1ccc(F)cc1", "enthalpy_above_the_lowest_of_these_kj_per_mol": 0.0}
{"isomer": "N#CC[C@@H](O)[C@H](O)Cc1ccc(F)cc1", "enthalpy_above_the_lowest_of_these_kj_per_mol": 64.5}
{"isomer": "C=C[C@@H](OC(=O)CCF)c1ccncc1", "enthalpy_above_the_lowest_of_these_kj_per_mol": 105.6}
{"isomer": "C[C@@]1(F)CCc2c(/C=N/O)cccc2O1", "enthalpy_above_the_lowest_of_these_kj_per_mol": 142.6}
{"isomer": "O=CN(Cc1ccc(F)cc1)C[C@@H]1CO1", "enthalpy_above_the_lowest_of_these_kj_per_mol": 159.0}